Conformers, calculated (gas phase, atoms numbered as in the SMILES, hydrogens last, from a machine-learned potential, ±0.004 eV):

NC[C@H]1C[C@H](F)CCC1=O:

conformer	shape	relative energy (eV)
1	H11-N1-C2-C3 -77°; N1-C2-C3-C4 -60°	0.000
2	H11-N1-C2-C3 -169°; N1-C2-C3-C4 172°	0.023
3	H11-N1-C2-C3 62°; N1-C2-C3-C4 -62°	0.071
4	H11-N1-C2-C3 -173°; N1-C2-C3-C4 59°	0.080
5	H11-N1-C2-C3 57°; N1-C2-C3-C4 63°	0.121

NC[C@H]1C[C@@H](F)CCC1=O:

conformer	shape	relative energy (eV)
1	H11-N1-C2-C3 74°; N1-C2-C3-C4 170°	0.000
2	H11-N1-C2-C3 -77°; N1-C2-C3-C4 -60°	0.008
3	H11-N1-C2-C3 59°; N1-C2-C3-C4 172°	0.039
4	H11-N1-C2-C3 61°; N1-C2-C3-C4 -61°	0.054
5	H11-N1-C2-C3 -76°; N1-C2-C3-C4 63°	0.067

C=CO[C@H](/C=C\S(C)(=O)=O)c1ccc(F)cc1:

conformer	shape	relative energy (eV)
1	C1-C2-O3-C4 0°; C2-O3-C4-C5 -73°; O3-C4-C5-C6 165°; C5-C6-S7-C8 95°; O3-C4-C11-C12 -122°	0.000
2	C1-C2-O3-C4 -3°; C2-O3-C4-C5 -164°; O3-C4-C5-C6 127°; C5-C6-S7-C8 -79°; O3-C4-C11-C12 24°	0.001
3	C1-C2-O3-C4 -4°; C2-O3-C4-C5 -79°; O3-C4-C5-C6 140°; C5-C6-S7-C8 -118°; O3-C4-C11-C12 -155°	0.006
4	C1-C2-O3-C4 -1°; C2-O3-C4-C5 -165°; O3-C4-C5-C6 157°; C5-C6-S7-C8 98°; O3-C4-C11-C12 -135°	0.007

CN(C)c1cc2c(nn1)[C@H](N)CSC[C@H]2OC(F)(F)F:

conformer	shape	relative energy (eV)
1	C1-N2-C4-C5 -169°; C7-C10-N11-H29 -164°; C14-C15-O16-C17 -126°; C15-O16-C17-F18 -178°	0.000
2	C1-N2-C4-C5 -168°; C7-C10-N11-H29 44°; C14-C15-O16-C17 -105°; C15-O16-C17-F18 -62°	0.033
3	C1-N2-C4-C5 168°; C7-C10-N11-H29 44°; C14-C15-O16-C17 -108°; C15-O16-C17-F18 58°	0.035
4	C1-N2-C4-C5 168°; C7-C10-N11-H29 58°; C14-C15-O16-C17 -140°; C15-O16-C17-F18 -57°	0.071
5	C1-N2-C4-C5 -16°; C7-C10-N11-H29 -58°; C14-C15-O16-C17 -134°; C15-O16-C17-F18 -176°	0.132

COC/C=C(/O)CC1CCC1:

conformer	shape	relative energy (eV)
1	C1-O2-C3-C4 71°; O2-C3-C4-C5 -116°; C4-C5-O6-H18 1°; C4-C5-C7-C8 -105°; C5-C7-C8-C9 71°	0.000
2	C1-O2-C3-C4 -72°; O2-C3-C4-C5 123°; C4-C5-O6-H18 0°; C4-C5-C7-C8 -122°; C5-C7-C8-C9 72°	0.011
3	C1-O2-C3-C4 -176°; O2-C3-C4-C5 -114°; C4-C5-O6-H18 0°; C4-C5-C7-C8 -104°; C5-C7-C8-C9 176°	0.021
4	C1-O2-C3-C4 72°; O2-C3-C4-C5 -115°; C4-C5-O6-H18 0°; C4-C5-C7-C8 -93°; C5-C7-C8-C9 -50°	0.029

COC/C=C(\O)CC1CCC1:

conformer	shape	relative energy (eV)
1	C1-O2-C3-C4 71°; O2-C3-C4-C5 36°; C4-C5-O6-H18 -8°; C4-C5-C7-C8 112°; C5-C7-C8-C9 -68°; hydrogen bond O6-H···O2 1.86 Å	0.000
2	C1-O2-C3-C4 -180°; O2-C3-C4-C5 3°; C4-C5-O6-H18 -1°; C4-C5-C7-C8 -112°; C5-C7-C8-C9 69°; hydrogen bond O6-H···O2 1.80 Å	0.036
3	C1-O2-C3-C4 -180°; O2-C3-C4-C5 3°; C4-C5-O6-H18 -1°; C4-C5-C7-C8 -111°; C5-C7-C8-C9 -70°; hydrogen bond O6-H···O2 1.80 Å	0.061
4	C1-O2-C3-C4 -180°; O2-C3-C4-C5 5°; C4-C5-O6-H18 -1°; C4-C5-C7-C8 3°; C5-C7-C8-C9 72°; hydrogen bond O6-H···O2 1.80 Å	0.063
5	C1-O2-C3-C4 180°; O2-C3-C4-C5 -1°; C4-C5-O6-H18 0°; C4-C5-C7-C8 113°; C5-C7-C8-C9 -74°; hydrogen bond O6-H···O2 1.81 Å	0.066